# Calculated conformers (isolated molecules, atoms numbered as in the SMILES, hydrogens last, machine-learned potential, ±0.1 kcal/mol)

## C(#C[C@@H]1CCC[C@H]2CCCCC[C@@H]21)c1ncncn1

conformer,shape,relative energy (kcal/mol)
1,differs in other angles,0.00
2,differs in other angles,0.55
3,differs in other angles,0.70
4,differs in other angles,1.91
5,differs in other angles,4.09

## C(#C[C@@H]1CCC[C@@H]2CCOC[C@@H]2C1)c1ccccc1

conformer,shape,relative energy (kcal/mol)
1,C6 on C7 axial; C13 on C12 equatorial,0.00
2,C6 on C7 equatorial; C13 on C12 axial,1.12
3,differs in other angles,3.98
4,differs in other angles,5.04